Bonds broken and formed, calculated (gas phase, 298.15 K, bond dissociation enthalpies in kcal/mol, ±0.5 kcal/mol)

CP(C)c1ncon1 + ammonia (N) -> Nc1ncon1 + CPC: ΔH 5.6 kcal/mol
  broken: C-P in CP(C)c1ncon1 93.8, N-H in ammonia (N) 107.2
  formed: C-N in Nc1ncon1 115.3, P-H in CPC 80.1